Reaction enthalpies from bond strengths, computed (gas phase, 298.15 K, bond dissociation enthalpies in kJ/mol, from a machine-learned potential, ±3 kJ/mol)

CC(C)C1CN(S(C)(=O)=O)CCO1 + hydrogen chloride (Cl) -> CS(=O)(=O)N1CCOC(Cl)C1 + propane (CCC): ΔH 37.0 kJ/mol
  broken: C-C in CC(C)C1CN(S(C)(=O)=O)CCO1 369.1, Cl-H in hydrogen chloride (Cl) 431.1
  formed: C-Cl in CS(=O)(=O)N1CCOC(Cl)C1 351.4, C-H in propane (CCC) 411.8

CC(C)C1CN(c2ccccc2)CCO1 + hydrogen peroxide (OO) -> OC1CN(c2ccccc2)CCO1 + 2-propanol (CC(C)O): ΔH -243.5 kJ/mol
  broken: C-C in CC(C)C1CN(c2ccccc2)CCO1 365.4, O-O in hydrogen peroxide (OO) 209.5
  formed: C-O in OC1CN(c2ccccc2)CCO1 419.5, C-O in 2-propanol (CC(C)O) 398.9